**Enthalpies of isomers (computed, gas phase, 298.15 K)**

**C8H12O2 (±0.8 kJ/mol)**

isomer	ΔH relative to the lowest isomer listed (kJ/mol)
CC(=O)C/C=C(\C)C(C)=O	0.0
CC(=O)C/C=C(/C)C(C)=O	7.7

**C6H10N2O2 (±0.8 kJ/mol)**

isomer	ΔH relative to the lowest isomer listed (kJ/mol)
CC(=O)C/C=N\C(=O)CN	3.0
CC(=O)C/C=N/C(=O)CN	0.0

**C8H9NO2 (±0.9 kJ/mol)**

isomer	ΔH relative to the lowest isomer listed (kJ/mol)
c1coc([C@H]2N[C@H]2[C@H]2CO2)c1	6.4
c1coc([C@H]2N[C@@H]2[C@H]2CO2)c1	2.3
c1coc([C@H]2N[C@H]2[C@@H]2CO2)c1	5.9
c1coc([C@H]2N[C@@H]2[C@@H]2CO2)c1	0.0

**C8H7F3S (±2 kJ/mol)**

isomer	ΔH relative to the lowest isomer listed (kJ/mol)
FC(F)(F)c1cscc1C1CC1	101.7
CSc1ccc(C(F)(F)F)cc1	5.1
Cc1ccc(S)c(C(F)(F)F)c1	0.0

**C9H15NO2 (±2 kJ/mol)**

isomer	ΔH relative to the lowest isomer listed (kJ/mol)
C=C(C)CN(C)/C=C/OC(C)=O	42.6
COC(=O)CN(C)/C=C/C1CC1	90.0
C=CC/C=C/N(C)COC(C)=O	31.7
CN(/C=C/C(=O)O)CC1CCC1	0.0
C=CC/C=C/N(C)CC(=O)OC	62.0
CC(=O)C/C=C/N(C)C[C@H]1CO1	137.1

**C10H8F3NO2 (±1.1 kJ/mol)**

isomer	ΔH relative to the lowest isomer listed (kJ/mol)
CC(=O)O/N=C/c1ccc(C(F)(F)F)cc1	0.0
CC(=O)O/N=C\c1ccc(C(F)(F)F)cc1	10.0